Electron affinities of radicals (computed, isolated molecules, 298.15 K, ±0.02 eV)

| radical | anion | electron affinity (eV) |
| --- | --- | --- |
| CN(C)N1CCC([S])C1 | CN(C)N1CCC([S-])C1 | 2.260 |
| C=CCC(C[NH])=NO | C=CCC(C[NH-])=NO | 1.222 |
| C=CCC(CN)=N[O] | C=CCC(CN)=N[O-] | 1.756 |
| [CH2]S(=O)(=O)CC(=O)CN | [CH2-]S(=O)(=O)CC(=O)CN | 2.608 |
| CS(=O)(=O)[CH]C(=O)CN | CS(=O)(=O)[CH-]C(=O)CN | 3.292 |
| CS(=O)(=O)CC(=O)[CH]N | CS(=O)(=O)CC(=O)[CH-]N | 1.789 |
| CS(=O)(=O)CC(=O)C[NH] | CS(=O)(=O)CC(=O)C[NH-] | 1.923 |